**Calculated bond lengths and angles (gas phase, atoms numbered as in the SMILES, hydrogens last)**

NC(=O)C1C=CC=C1:

{"bond": "N1-C2", "length_angstrom": 1.358}
{"bond": "C2=O3", "length_angstrom": 1.213}
{"bond": "C2-C4", "length_angstrom": 1.529}
{"bond": "C4-C5", "length_angstrom": 1.508}
{"bond": "C5=C6", "length_angstrom": 1.345}
{"bond": "C6-C7", "length_angstrom": 1.467}
{"bond": "C7=C8", "length_angstrom": 1.347}
{"bond": "C8-C4", "length_angstrom": 1.501}

{"angle": "N1-C2-O3", "value_degrees": 123.1}
{"angle": "N1-C2-C4", "value_degrees": 115.2}
{"angle": "O3-C2-C4", "value_degrees": 121.7}
{"angle": "C2-C4-C5", "value_degrees": 109.4}
{"angle": "C2-C4-C8", "value_degrees": 116.6}
{"angle": "C5-C4-C8", "value_degrees": 102.8}
{"angle": "C4-C5-C6", "value_degrees": 109.4}
{"angle": "C5-C6-C7", "value_degrees": 109.1}
{"angle": "C6-C7-C8", "value_degrees": 109.2}
{"angle": "C7-C8-C4", "value_degrees": 109.5}

O=C(O)CC1C=CC=C1:

{"bond": "O1=C2", "length_angstrom": 1.203}
{"bond": "C2-O3", "length_angstrom": 1.349}
{"bond": "C2-C4", "length_angstrom": 1.503}
{"bond": "C4-C5", "length_angstrom": 1.525}
{"bond": "C5-C6", "length_angstrom": 1.503}
{"bond": "C6=C7", "length_angstrom": 1.345}
{"bond": "C7-C8", "length_angstrom": 1.467}
{"bond": "C8=C9", "length_angstrom": 1.345}
{"bond": "C9-C5", "length_angstrom": 1.504}

{"angle": "O1-C2-O3", "value_degrees": 122.5}
{"angle": "O1-C2-C4", "value_degrees": 126.1}
{"angle": "O3-C2-C4", "value_degrees": 111.4}
{"angle": "C2-C4-C5", "value_degrees": 112.8}
{"angle": "C4-C5-C6", "value_degrees": 112.2}
{"angle": "C4-C5-C9", "value_degrees": 113.8}
{"angle": "C6-C5-C9", "value_degrees": 102.6}
{"angle": "C5-C6-C7", "value_degrees": 109.6}
{"angle": "C6-C7-C8", "value_degrees": 109.0}
{"angle": "C7-C8-C9", "value_degrees": 109.2}
{"angle": "C8-C9-C5", "value_degrees": 109.5}

OB(O)C1C=CC=C1:

{"bond": "O1-B2", "length_angstrom": 1.359}
{"bond": "B2-O3", "length_angstrom": 1.362}
{"bond": "B2-C4", "length_angstrom": 1.596}
{"bond": "C4-C5", "length_angstrom": 1.500}
{"bond": "C5=C6", "length_angstrom": 1.351}
{"bond": "C6-C7", "length_angstrom": 1.458}
{"bond": "C7=C8", "length_angstrom": 1.352}
{"bond": "C8-C4", "length_angstrom": 1.492}

{"angle": "O1-B2-O3", "value_degrees": 118.9}
{"angle": "O1-B2-C4", "value_degrees": 118.5}
{"angle": "O3-B2-C4", "value_degrees": 122.6}
{"angle": "B2-C4-C5", "value_degrees": 105.9}
{"angle": "B2-C4-C8", "value_degrees": 111.5}
{"angle": "C5-C4-C8", "value_degrees": 102.7}
{"angle": "C4-C5-C6", "value_degrees": 109.5}
{"angle": "C5-C6-C7", "value_degrees": 109.0}
{"angle": "C6-C7-C8", "value_degrees": 109.0}
{"angle": "C7-C8-C4", "value_degrees": 109.6}

OC1C=CC=C1:

{"bond": "O1-C2", "length_angstrom": 1.418}
{"bond": "C2-C3", "length_angstrom": 1.510}
{"bond": "C3=C4", "length_angstrom": 1.342}
{"bond": "C4-C5", "length_angstrom": 1.477}
{"bond": "C5=C6", "length_angstrom": 1.342}
{"bond": "C6-C2", "length_angstrom": 1.510}

{"angle": "O1-C2-C3", "value_degrees": 115.3}
{"angle": "O1-C2-C6", "value_degrees": 115.5}
{"angle": "C3-C2-C6", "value_degrees": 102.8}
{"angle": "C2-C3-C4", "value_degrees": 109.4}
{"angle": "C3-C4-C5", "value_degrees": 109.2}
{"angle": "C4-C5-C6", "value_degrees": 109.2}
{"angle": "C5-C6-C2", "value_degrees": 109.3}